# Calculated bond dissociation enthalpy by substituent (isolated molecules, 298.15 K, ±0.6 kcal/mol)

| substituent | molecule | product | bond dissociation enthalpy (kcal/mol) |
| --- | --- | --- | --- |
| 2-thienyl | COC(O)(O)Cc1cccs1 | CO[C](O)O + [CH2]c1cccs1 | 76.4 |
| 4-cyanophenyl | COC(O)(O)Cc1ccc(C#N)cc1 | CO[C](O)O + [CH2]c1ccc(C#N)cc1 | 78.0 |
| phenyl | COC(O)(O)Cc1ccccc1 | CO[C](O)O + [CH2]c1ccccc1 | 78.9 |
| formyl | COC(O)(O)CC=O | CO[C](O)O + [CH2]C=O | 84.8 |
| acetyl | COC(O)(O)CC(C)=O | CO[C](O)O + [CH2]C(C)=O | 87.5 |
| acetamido | COC(O)(O)CNC(C)=O | CO[C](O)O + [CH2]NC(C)=O | 88.5 |
| H | COC(C)(O)O | CO[C](O)O + [CH3] | 90.5 |